**Calculated reaction enthalpies from bond strengths (gas phase, 298.15 K, bond dissociation enthalpies in kcal/mol, ±0.5 kcal/mol)**

C#CCC(O)CC(C)=O + hydrogen bromide, Br -> bromoacetylene, C#CBr + CC(=O)CC(C)O: ΔH 16.0 kcal/mol
  broken: C-C in C#CCC(O)CC(C)=O 126.9, Br-H in hydrogen bromide, Br 87.2
  formed: C-Br in bromoacetylene, C#CBr 95.3, C-H in CC(=O)CC(C)O 102.8

C#CCCC(=O)CC(O)C#N + hydrogen, [H][H] -> hydrogen cyanide, C#N + C#CCCC(=O)CCO: ΔH -4.9 kcal/mol
  broken: C-C in C#CCCC(=O)CC(O)C#N 112.0, H-H in hydrogen, [H][H] 104.1
  formed: C-H in hydrogen cyanide, C#N 126.3, C-H in C#CCCC(=O)CCO 94.7

C=C(C)C(O)CC(=O)Cc1ccc(C#N)cc1 + chloromethane, CCl -> methane, C + C=C(C)C(O)CC(=O)Cc1ccc(C#N)c(Cl)c1: ΔH -2.6 kcal/mol
  broken: H-C in C=C(C)C(O)CC(=O)Cc1ccc(C#N)cc1 114.0, C-Cl in chloromethane, CCl 83.6
  formed: H-C in methane, C 104.7, C-Cl in C=C(C)C(O)CC(=O)Cc1ccc(C#N)c(Cl)c1 95.5

C=C(C)CC(=O)CCO + hydrogen bromide, Br -> OCCBr + C=C(C)CC=O: ΔH 12.2 kcal/mol
  broken: C-C in C=C(C)CC(=O)CCO 86.3, Br-H in hydrogen bromide, Br 87.2
  formed: C-Br in OCCBr 72.4, C-H in C=C(C)CC=O 88.9

C=CC(O)CC(=O)CCc1ccccc1 + chloromethane, CCl -> propene, C=CC + O=C(CCc1ccccc1)CC(O)Cl: ΔH -4.3 kcal/mol
  broken: C-C in C=CC(O)CC(=O)CCc1ccccc1 96.6, C-Cl in chloromethane, CCl 83.6
  formed: C-C in propene, C=CC 101.1, C-Cl in O=C(CCc1ccccc1)CC(O)Cl 83.4

C=CCC(=O)CC(O)CF + hydrogen fluoride, F -> OC(F)CF + C=CCC(C)=O: ΔH 6.7 kcal/mol
  broken: C-C in C=CCC(=O)CC(O)CF 82.6, F-H in hydrogen fluoride, F 136.3
  formed: C-F in OC(F)CF 116.1, C-H in C=CCC(C)=O 96.1